**Calculated isomers (gas phase, 298.15 K)**

C12H15NO (±0.6 kcal/mol)

isomer,enthalpy above the lowest of these (kcal/mol)
COC/C=C(\c1ccncc1)C1CC1,51.6
NC/C(=C\Oc1ccccc1)C1CC1,45.9
CO/C=C(\c1ccc(N)cc1)C1CC1,42.0
OCC/C(=C\c1ccncc1)C1CC1,39.9
COc1ccc(/C(=C/N)C2CC2)cc1,39.8
COc1ccc(/C=C(\N)C2CC2)cc1,37.9
CC(=O)C[C@H]1CC[C@H]1c1ccncc1,19.3
NC(=O)[C@H]1CC[C@@H]1Cc1ccccc1,0.0

C6H13ClOS (±0.4 kcal/mol)

isomer,enthalpy above the lowest of these (kcal/mol)
CC(C)C[C@H](Cl)[S@@](C)=O,2.0
CC[C@H](Cl)CC[S@](C)=O,0.0

C11H11Br (±0.2 kcal/mol)

isomer,enthalpy above the lowest of these (kcal/mol)
Br/C=C\c1cccc(C2CC2)c1,0.9
Br/C=C/c1cccc(C2CC2)c1,0.0

C9H12O2 (±0.2 kcal/mol)

isomer,enthalpy above the lowest of these (kcal/mol)
CC#C[C@H]1C(=O)OC[C@H]1CC,0.0
CC#C[C@H]1C(=O)OC[C@@H]1CC,0.0

C11H9NO2 (±0.6 kcal/mol)

isomer,enthalpy above the lowest of these (kcal/mol)
C#CCNC(=O)c1cccc(C=O)c1,50.6
CC(=O)CC(=O)c1cccc(C#N)c1,19.3
Oc1cc(Oc2ccccc2)ccn1,15.6
N#Cc1cccc(/C=C/CC(=O)O)c1,14.6
CC(=O)Oc1ccc2ccccc2n1,0.0

C7H13NO2 (±0.2 kcal/mol)

isomer,enthalpy above the lowest of these (kcal/mol)
C=C(C)/C(CCOC)=N\O,3.4
C=C(C)/C(CCOC)=N/O,0.0